Molecules relaxed and distorted: calculated positions (Å); atoms in the order of the SMILES, hydrogens last

C=C[C@H](S/C=C\[C@@H]1CO1)C(N)=O

11.7 kcal/mol higher:
atom x y z
C1 2.464 1.807 -1.634
C2 1.706 2.049 -0.610
C3 0.741 1.056 -0.101
S4 -0.923 1.712 -0.559
C5 -2.010 0.714 0.398
C6 -2.100 -0.570 0.335
C7 -1.335 -1.453 -0.654
C8 -1.369 -2.892 -0.685
O9 -0.236 -2.223 -0.144
C10 0.848 0.910 1.428
N11 0.972 -0.278 1.885
O12 0.875 1.903 2.113
H13 2.405 0.875 -2.201
H14 3.205 2.528 -2.013
H15 1.786 2.982 -0.060
H16 0.842 0.093 -0.555
H17 -2.635 1.251 1.119
H18 -2.701 -1.149 1.033
H19 -1.071 -0.911 -1.546
H20 -2.010 -3.375 0.065
H21 -1.223 -3.391 -1.590
H22 0.751 -1.118 1.292
H23 1.059 -0.456 2.852

Relaxed:
atom x y z
C1 2.487 1.811 -1.683
C2 1.711 2.048 -0.627
C3 0.716 1.058 -0.110
S4 -0.937 1.719 -0.559
C5 -2.009 0.708 0.410
C6 -2.080 -0.626 0.332
C7 -1.326 -1.424 -0.652
C8 -1.390 -2.884 -0.662
O9 -0.233 -2.230 -0.133
C10 0.840 0.940 1.409
N11 0.993 -0.328 1.861
O12 0.846 1.916 2.132
H13 2.433 0.874 -2.223
H14 3.196 2.547 -2.030
H15 1.761 2.981 -0.083
H16 0.862 0.090 -0.588
H17 -2.621 1.241 1.126
H18 -2.718 -1.159 1.027
H19 -1.072 -0.910 -1.572
H20 -2.004 -3.385 0.076
H21 -1.222 -3.417 -1.587
H22 0.763 -1.117 1.279
H23 1.004 -0.452 2.858

CP(C)[C@H]1N[C@H]1CO

4.0 kcal/mol higher:
atom x y z
C1 -1.906 0.562 -1.571
P2 -0.445 -0.312 -0.896
C3 0.847 0.289 -2.050
C4 -0.074 0.767 0.522
N5 -0.736 0.569 1.834
C6 0.684 0.271 1.700
C7 1.165 -1.161 1.835
O8 0.161 -2.129 1.611
H9 -2.742 0.454 -0.882
H10 -2.189 0.119 -2.524
H11 -1.700 1.623 -1.716
H12 0.848 1.377 -2.119
H13 1.826 -0.047 -1.712
H14 0.670 -0.129 -3.041
H15 0.040 1.820 0.274
H16 -1.224 -0.325 1.825
H17 1.332 0.988 2.192
H18 1.499 -1.315 2.860
H19 2.027 -1.323 1.180
H20 -0.062 -2.099 0.751

Relaxed:
atom x y z
C1 -1.906 0.562 -1.571
P2 -0.445 -0.312 -0.896
C3 0.847 0.289 -2.050
C4 -0.074 0.767 0.522
N5 -0.736 0.569 1.834
C6 0.684 0.271 1.700
C7 1.165 -1.161 1.835
O8 0.161 -2.129 1.611
H9 -2.742 0.454 -0.882
H10 -2.189 0.119 -2.524
H11 -1.700 1.623 -1.716
H12 0.848 1.377 -2.119
H13 1.826 -0.047 -1.712
H14 0.670 -0.129 -3.041
H15 0.040 1.820 0.274
H16 -1.224 -0.325 1.825
H17 1.332 0.988 2.192
H18 1.499 -1.315 2.860
H19 2.027 -1.323 1.180
H20 -0.081 -2.097 0.677